## Bond lengths and angles (calculated, gas phase, atoms numbered as in the SMILES, hydrogens last)

### OCc1cnccc1Cc1ccccc1

bond	length (Å)
O1-C2	1.420
C2-C3	1.506
C3:C4	1.394
C4:N5	1.334
N5:C6	1.334
C6:C7	1.389
C7:C8	1.392
C8-C9	1.508
C9-C10	1.512
C10:C11	1.397
C11:C12	1.391
C12:C13	1.392
C13:C14	1.390
C14:C15	1.391
C8:C3	1.400
C15:C10	1.394

angle	value (degrees)
O1-C2-C3	112.8
C2-C3-C4	118.7
C2-C3-C8	123.3
C4-C3-C8	117.9
C3-C4-N5	125.0
C4-N5-C6	116.4
N5-C6-C7	123.5
C6-C7-C8	119.8
C7-C8-C9	120.3
C7-C8-C3	117.4
C9-C8-C3	122.2
C8-C9-C10	113.4
C9-C10-C11	120.6
C9-C10-C15	120.6

### CSCC(=O)O/N=C\C(C)(C)C

bond	length (Å)
C1-S2	1.802
S2-C3	1.810
C3-C4	1.502
C4=O5	1.200
C4-O6	1.365
O6-N7	1.418
N7=C8	1.276
C8-C9	1.513
C9-C10	1.532
C9-C11	1.529
C9-C12	1.532

angle	value (degrees)
C1-S2-C3	99.2
S2-C3-C4	109.4
C3-C4-O5	123.9
C3-C4-O6	118.8
O5-C4-O6	117.2
C4-O6-N7	113.9
O6-N7-C8	111.1
N7-C8-C9	131.1
C8-C9-C10	110.6
C8-C9-C11	107.2
C8-C9-C12	110.4
C10-C9-C11	109.1
C10-C9-C12	110.5
C11-C9-C12	109.0